Computed conformers (isolated molecules, atoms numbered as in the SMILES, hydrogens last, ±0.004 eV)

FCC/N=C\OC(F)(F)F

conformer,shape,ΔE (eV)
1,F1-C2-C3-N4 -68°; C2-C3-N4-C5 106°; N4-C5-O6-C7 -179°; C5-O6-C7-F8 59°,0.000
2,F1-C2-C3-N4 -180°; C2-C3-N4-C5 -180°; N4-C5-O6-C7 -180°; C5-O6-C7-F8 -60°,0.009
3,F1-C2-C3-N4 -65°; C2-C3-N4-C5 -85°; N4-C5-O6-C7 -179°; C5-O6-C7-F8 60°,0.064

15
FCC/N=C\OC(F)(F)F conformer 1, 0.000 eV
F 0.36 -1.25 -1.92
C 0.77 -2.08 -0.89
C 0.36 -1.49 0.43
N 1.11 -0.28 0.68
C 0.55 0.84 0.56
O -0.80 0.98 0.25
C -1.25 2.25 0.15
F -0.61 2.93 -0.79
F -1.10 2.92 1.29
F -2.53 2.20 -0.15
H 1.86 -2.18 -0.95
H 0.30 -3.06 -1.04
H -0.72 -1.34 0.44
H 0.62 -2.21 1.22
H 1.08 1.77 0.71

15
FCC/N=C\OC(F)(F)F conformer 2, 0.009 eV
F 1.34 -1.65 2.98
C 1.28 -1.80 1.61
C 0.51 -0.64 1.02
N 0.46 -0.83 -0.42
C -0.14 0.01 -1.12
O -0.75 1.13 -0.56
C -1.36 1.96 -1.43
F -0.51 2.46 -2.33
F -1.89 2.96 -0.75
F -2.33 1.35 -2.11
H 0.79 -2.74 1.39
H 2.30 -1.82 1.22
H 1.00 0.30 1.27
H -0.50 -0.62 1.44
H -0.21 -0.06 -2.20

15
FCC/N=C\OC(F)(F)F conformer 3, 0.064 eV
F 1.01 2.58 -1.46
C -0.06 1.71 -1.34
C -0.47 1.59 0.11
N 0.58 0.97 0.91
C 0.64 -0.28 0.97
O -0.26 -1.10 0.30
C -0.07 -2.44 0.46
F -0.18 -2.80 1.74
F -1.00 -3.06 -0.24
F 1.13 -2.82 0.03
H -0.89 2.12 -1.92
H 0.23 0.75 -1.75
H -0.65 2.58 0.51
H -1.40 1.02 0.15
H 1.40 -0.80 1.54

FCC/N=C/S

conformer,shape,ΔE (eV)
1,F1-C2-C3-N4 -69°; C2-C3-N4-C5 110°; N4-C5-S6-H12 1°,0.000
2,F1-C2-C3-N4 -69°; C2-C3-N4-C5 110°; N4-C5-S6-H12 179°,0.034
3,F1-C2-C3-N4 -180°; C2-C3-N4-C5 -179°; N4-C5-S6-H12 0°,0.092
4,F1-C2-C3-N4 180°; C2-C3-N4-C5 180°; N4-C5-S6-H12 180°,0.129

12
FCC/N=C/S conformer 1, 0.000 eV
F 1.25 1.07 1.33
C 1.05 1.37 -0.01
C -0.26 0.79 -0.47
N -0.19 -0.66 -0.49
C -0.86 -1.27 0.39
S -0.88 -3.01 0.55
H 1.88 0.94 -0.57
H 1.05 2.46 -0.11
H -0.46 1.14 -1.48
H -1.06 1.16 0.19
H -1.50 -0.77 1.12
H -0.01 -3.22 -0.45

12
FCC/N=C/S conformer 2, 0.034 eV
F 1.13 -1.09 1.39
C 1.07 -1.47 0.06
C 0.59 -0.30 -0.76
N -0.80 -0.01 -0.46
C -1.03 1.06 0.16
S -2.68 1.48 0.60
H 2.06 -1.77 -0.25
H 0.38 -2.30 -0.02
H 0.66 -0.57 -1.82
H 1.25 0.56 -0.58
H -0.26 1.78 0.46
H -2.36 2.62 1.21

12
FCC/N=C/S conformer 3, 0.092 eV
F 2.19 -0.06 2.00
C 1.67 0.13 0.73
C 0.19 -0.14 0.76
N -0.33 0.06 -0.59
C -1.58 -0.10 -0.75
S -2.38 0.09 -2.29
H 2.17 -0.56 0.05
H 1.88 1.15 0.42
H -0.29 0.55 1.47
H 0.01 -1.16 1.10
H -2.27 -0.37 0.05
H -1.26 0.41 -2.95

12
FCC/N=C/S conformer 4, 0.129 eV
F 2.47 1.50 -1.00
C 1.13 1.18 -1.11
C 0.74 0.23 0.00
N -0.67 -0.09 -0.15
C -1.17 -0.88 0.70
S -2.86 -1.32 0.60
H 0.55 2.09 -1.06
H 0.97 0.71 -2.09
H 0.94 0.71 0.96
H 1.36 -0.67 -0.06
H -0.61 -1.33 1.53
H -2.85 -2.13 1.67

FCC/N=C/c1ccccc1

conformer,shape,ΔE (eV)
1,F1-C2-C3-N4 -69°; C2-C3-N4-C5 113°; N4-C5-C6-C7 -180°,0.000
2,F1-C2-C3-N4 -176°; C2-C3-N4-C5 -123°; N4-C5-C6-C7 -179°,0.029
3,F1-C2-C3-N4 180°; C2-C3-N4-C5 180°; N4-C5-C6-C7 180°,0.089

FCC/N=C/c1cccs1

conformer,shape,ΔE (eV)
1,F1-C2-C3-N4 69°; C2-C3-N4-C5 -110°; N4-C5-C6-C7 180°,0.000
2,F1-C2-C3-N4 -69°; C2-C3-N4-C5 111°; N4-C5-C6-C7 1°,0.066
3,F1-C2-C3-N4 180°; C2-C3-N4-C5 179°; N4-C5-C6-C7 -180°,0.088

18
FCC/N=C/c1cccs1 conformer 1, 0.000 eV
F 0.04 -1.67 -2.80
C 1.17 -0.88 -2.96
C 0.95 0.45 -2.29
N 0.91 0.28 -0.85
C -0.22 0.44 -0.29
C -0.40 0.26 1.14
C -1.56 0.41 1.86
C -1.39 0.14 3.24
C -0.10 -0.21 3.54
S 0.91 -0.22 2.15
H 2.01 -1.40 -2.52
H 1.33 -0.75 -4.03
H 1.79 1.10 -2.54
H 0.03 0.91 -2.68
H -1.12 0.73 -0.84
H -2.49 0.70 1.40
H -2.17 0.20 3.97
H 0.31 -0.47 4.50

18
FCC/N=C/c1cccs1 conformer 2, 0.066 eV
F -0.34 -0.77 3.17
C -0.53 -1.98 2.52
C 0.37 -2.06 1.32
N -0.06 -1.11 0.31
C 0.71 -0.12 0.09
C 0.37 0.91 -0.87
C -0.75 1.02 -1.65
C -0.73 2.17 -2.48
C 0.40 2.92 -2.31
S 1.45 2.23 -1.15
H -0.30 -2.77 3.23
H -1.58 -2.03 2.23
H 0.30 -3.06 0.91
H 1.41 -1.89 1.64
H 1.67 -0.00 0.63
H -1.54 0.29 -1.62
H -1.52 2.43 -3.16
H 0.67 3.83 -2.80

18
FCC/N=C/c1cccs1 conformer 3, 0.088 eV
F -0.18 -2.21 4.13
C 0.11 -2.09 2.77
C -0.30 -0.72 2.30
N 0.03 -0.62 0.88
C -0.26 0.47 0.30
C 0.01 0.69 -1.11
C -0.25 1.83 -1.83
C 0.14 1.71 -3.19
C 0.69 0.49 -3.46
S 0.74 -0.52 -2.08
H 1.18 -2.25 2.64
H -0.44 -2.87 2.24
H 0.24 0.04 2.87
H -1.37 -0.58 2.46
H -0.74 1.31 0.82
H -0.71 2.70 -1.40
H 0.02 2.49 -3.93
H 1.07 0.13 -4.40

FC/N=C/C1CCC1

conformer,shape,ΔE (eV)
1,F1-C2-N3-C4 0°; N3-C4-C5-C6 129°,0.000
2,F1-C2-N3-C4 0°; N3-C4-C5-C6 108°,0.002
3,F1-C2-N3-C4 0°; N3-C4-C5-C6 5°,0.018
4,F1-C2-N3-C4 0°; N3-C4-C5-C6 -133°,0.038
5,F1-C2-N3-C4 -178°; N3-C4-C5-C6 50°,0.204

18
FC/N=C/C1CCC1 conformer 1, 0.000 eV
F -0.18 0.46 3.49
C 0.55 1.47 2.86
N 0.66 1.33 1.45
C 0.10 0.34 0.87
C 0.18 0.15 -0.60
C 0.64 -1.24 -1.12
C -0.40 -1.10 -2.25
C -1.14 -0.07 -1.38
H 0.05 2.41 3.09
H 1.55 1.46 3.29
H -0.47 -0.40 1.43
H 0.77 0.95 -1.04
H 1.69 -1.36 -1.38
H 0.35 -2.02 -0.42
H -0.94 -1.99 -2.56
H 0.04 -0.63 -3.13
H -1.59 0.80 -1.86
H -1.88 -0.56 -0.74

18
FC/N=C/C1CCC1 conformer 2, 0.002 eV
F 0.02 3.17 1.76
C 0.13 1.93 2.38
N 0.28 0.83 1.50
C 0.31 1.03 0.25
C 0.44 -0.09 -0.72
C -0.81 -0.47 -1.55
C -0.39 -1.94 -1.42
C 0.48 -1.54 -0.21
H -0.78 1.79 2.97
H 0.99 1.98 3.04
H 0.22 2.04 -0.17
H 1.27 0.12 -1.40
H -1.72 -0.26 -0.98
H -0.91 -0.04 -2.55
H -1.17 -2.68 -1.26
H 0.23 -2.25 -2.27
H -0.06 -1.62 0.73
H 1.46 -2.01 -0.10

18
FC/N=C/C1CCC1 conformer 3, 0.018 eV
F 0.39 -0.41 -3.41
C 0.81 -1.30 -2.43
N 0.30 -1.03 -1.13
C -0.47 -0.04 -0.94
C -1.00 0.31 0.40
C -0.44 -0.53 1.57
C 0.62 0.56 1.80
C -0.25 1.55 0.99
H 0.48 -2.29 -2.74
H 1.89 -1.26 -2.41
H -0.75 0.62 -1.77
H -2.08 0.42 0.33
H -0.10 -1.53 1.32
H -1.16 -0.57 2.39
H 0.85 0.84 2.83
H 1.55 0.33 1.28
H 0.25 2.21 0.28
H -0.90 2.13 1.63

18
FC/N=C/C1CCC1 conformer 4, 0.038 eV
F 2.57 1.90 -0.85
C 1.42 2.68 -0.77
N 0.24 1.98 -0.40
C 0.30 0.73 -0.19
C -0.90 -0.06 0.20
C -0.61 -0.99 1.41
C -0.31 -2.14 0.43
C -1.06 -1.34 -0.66
H 1.27 3.14 -1.74
H 1.61 3.45 -0.02
H 1.25 0.18 -0.28
H -1.75 0.61 0.28
H 0.18 -0.68 2.10
H -1.52 -1.17 1.98
H 0.75 -2.21 0.21
H -0.68 -3.13 0.68
H -2.11 -1.63 -0.72
H -0.64 -1.32 -1.66

FC/N=C\C1CCC1

conformer,shape,ΔE (eV)
1,F1-C2-N3-C4 -6°; N3-C4-C5-C6 84°,0.000
2,F1-C2-N3-C4 -2°; N3-C4-C5-C6 -139°,0.003
3,F1-C2-N3-C4 -176°; N3-C4-C5-C6 -76°,0.033
4,F1-C2-N3-C4 -2°; N3-C4-C5-C6 80°,0.041

18
FC/N=C\C1CCC1 conformer 1, 0.000 eV
F 1.50 -1.97 -0.16
C 0.80 -2.55 0.90
N -0.22 -1.77 1.49
C -0.48 -0.56 1.20
C 0.14 0.36 0.20
C -0.36 0.29 -1.26
C -0.28 1.83 -1.32
C -0.33 1.84 0.22
H 0.36 -3.47 0.52
H 1.54 -2.79 1.67
H -1.32 -0.14 1.76
H 1.22 0.30 0.22
H 0.24 -0.30 -1.96
H -1.39 -0.05 -1.30
H -1.06 2.36 -1.86
H 0.69 2.16 -1.68
H -1.36 1.91 0.58
H 0.29 2.56 0.76

18
FC/N=C\C1CCC1 conformer 2, 0.003 eV
F 2.45 0.19 -1.21
C 1.81 1.08 -2.07
N 0.44 1.34 -1.85
C -0.30 0.82 -0.97
C -0.05 -0.19 0.11
C -1.15 -1.26 0.32
C -0.97 -1.10 1.84
C -0.34 0.28 1.56
H 1.92 0.68 -3.08
H 2.35 2.03 -1.99
H -1.34 1.18 -0.98
H 0.93 -0.64 0.04
H -0.98 -2.24 -0.12
H -2.12 -0.89 -0.01
H -0.23 -1.80 2.23
H -1.86 -1.13 2.46
H 0.52 0.60 2.16
H -1.09 1.07 1.57

18
FC/N=C\C1CCC1 conformer 3, 0.033 eV
F -2.82 0.62 2.70
C -1.78 0.54 1.80
N -1.35 -0.82 1.72
C -0.34 -1.08 0.99
C 0.44 -0.11 0.16
C -0.18 0.40 -1.17
C 1.22 0.33 -1.80
C 1.64 -0.63 -0.66
H -0.99 1.19 2.17
H -2.15 0.89 0.84
H -0.04 -2.13 0.93
H 0.74 0.75 0.77
H -0.85 -0.36 -1.59
H -0.69 1.36 -1.16
H 1.74 1.28 -1.71
H 1.30 -0.03 -2.82
H 1.47 -1.67 -0.95
H 2.63 -0.53 -0.24

18
FC/N=C\C1CCC1 conformer 4, 0.041 eV
F 0.15 0.88 2.35
C -0.85 1.76 1.93
N -1.14 1.78 0.55
C -0.53 1.10 -0.34
C 0.60 0.12 -0.20
C 0.12 -1.29 0.26
C 0.06 -1.71 -1.22
C 0.98 -0.52 -1.56
H -1.76 1.47 2.46
H -0.55 2.76 2.24
H -0.90 1.25 -1.35
H 1.41 0.56 0.38
H -0.79 -1.33 0.85
H 0.92 -1.80 0.80
H 0.41 -2.71 -1.48
H -0.94 -1.57 -1.63
H 2.03 -0.81 -1.57
H 0.77 0.06 -2.46